# Binding of pairs of molecules, calculated (gas phase, best geometry found, against the relaxed molecules far apart, machine-learned potential, ±0.1 kcal/mol)

| pair | binding energy (kcal/mol) | closest contact |
| --- | --- | --- |
| OC[C@@H]1CCO1 with ethanol (CCO) | 7.4 | O···H 1.86 Å |